Proton affinities, computed (isolated molecules, 298.15 K, ±0.6 kcal/mol)

**CC(C)(C)C(C=O)NC(=O)c1ccccc1**

{"ion_formed": "CC(C)(C)C(C=O)NC(=[OH+])c1ccccc1", "atom": "O", "proton_affinity_kcal_per_mol": 218.2}

**CC(C)(C)C(Cl)NC(=O)c1ccccc1**

{"ion_formed": "CC(C)(C)C(Cl)NC(=[OH+])c1ccccc1", "atom": "O", "proton_affinity_kcal_per_mol": 214.7}

**CC(C)(C)C(NC(=O)c1ccccc1)C(=O)O**

{"ion_formed": "CC(C)(C)C(NC(=[OH+])c1ccccc1)C(=O)O", "atom": "O", "proton_affinity_kcal_per_mol": 219.1}

**CC(C)(C)C(NC(=O)c1ccccc1)C(C)(C)C**

{"ion_formed": "CC(C)(C)C(NC(=[OH+])c1ccccc1)C(C)(C)C", "atom": "O", "proton_affinity_kcal_per_mol": 223.6}

**CC(C)(C)C(NC(=O)c1ccccc1)C(F)(F)F**

{"ion_formed": "CC(C)(C)C(NC(=[OH+])c1ccccc1)C(F)(F)F", "atom": "O", "proton_affinity_kcal_per_mol": 214.4}

**CC(C)(C)C(NC(=O)c1ccccc1)C(N)=O**

{"ion_formed": "CC(C)(C)C(NC(=[OH+])c1ccccc1)C(N)=O", "atom": "O", "proton_affinity_kcal_per_mol": 221.8}